## Geometry, computed (gas phase, Å, at the energy minimum)

### CC/C=C/[C@H]1C[C@@H]1[S@@](C)=O, C8H14OS

Rotational constants (GHz): 3.251, 0.423, 0.402

24
C8H14OS
H -1.826 -0.291 -0.614
H 0.853 -0.986 1.678
H 3.282 -0.907 0.851
S -2.554 2.447 -0.359
C -1.153 1.562 0.307
H -1.658 1.689 -2.423
C 1.167 -0.953 0.638
H -0.256 2.161 0.399
C 2.525 -1.503 0.334
H 2.487 -3.064 1.838
H -0.974 3.279 -1.942
H -2.483 0.378 1.607
H 0.643 -0.455 -1.318
C 2.661 -2.961 0.767
C -1.443 0.537 1.362
C -1.015 0.093 -0.005
H -0.744 0.468 2.182
C -1.875 2.670 -2.006
H 3.658 -3.342 0.552
H 1.935 -3.586 0.249
H -2.630 3.179 -2.599
O -3.650 1.454 -0.487
C 0.330 -0.462 -0.278
H 2.722 -1.408 -0.734

### N[C@H](Cc1ccccc1)NC(=O)c1ccccc1, C15H16N2O

Rotational constants (GHz): 0.573, 0.274, 0.213

34
C15H16N2O
C 3.137 -1.480 0.219
C -3.478 -0.700 0.360
H 2.572 -0.354 -1.520
H 2.338 1.730 2.207
C -4.094 -1.937 0.226
H 2.362 2.939 -0.130
C 2.388 0.826 0.261
H 3.646 -2.346 2.115
H 3.364 -2.375 -0.344
H 0.157 0.189 -0.569
H -1.996 -3.347 -2.031
H -4.040 -3.856 -0.736
C -2.406 -2.611 -1.354
C -2.313 -0.417 -0.352
C 3.010 -0.303 2.311
C -1.686 0.926 -0.144
C 3.297 -1.464 1.598
N -0.097 3.428 -0.888
H -1.072 3.587 -0.667
H -3.880 0.062 1.011
H 3.139 -0.281 3.384
C -1.783 -1.376 -1.215
C 2.560 0.831 1.647
N -0.377 1.040 -0.498
O -2.319 1.867 0.313
H -0.902 -1.157 -1.803
C 2.686 -0.340 -0.443
H 1.978 1.935 -1.521
C 0.355 2.265 -0.166
C -3.558 -2.895 -0.629
H -0.036 3.259 -1.885
H -4.992 -2.154 0.787
H 0.202 2.471 0.896
C 1.839 2.036 -0.441

### C[S@](=O)CN(C=O)CCC(=O)O, C6H11NO4S

Rotational constants (GHz): 1.403, 0.432, 0.383

23
C6H11NO4S
H -1.769 3.592 0.096
O -0.961 -3.668 -0.601
H 1.989 -1.203 0.480
H -0.637 4.463 -0.971
C -0.530 1.009 0.191
H -1.355 1.189 0.878
O -0.342 0.473 2.860
H -0.358 -1.429 -1.474
C -1.013 3.485 -0.681
H -0.887 0.724 -0.800
H 1.158 -2.274 -1.657
H 1.700 -0.051 -0.826
O 1.312 2.329 -1.170
H -1.184 -4.371 0.023
C 0.489 -1.829 -0.918
H -1.407 2.965 -1.552
N 0.331 0.001 0.737
H 1.051 -0.943 2.413
C 1.221 -0.747 -0.141
C 0.350 -0.163 2.093
O 0.443 -3.182 1.074
C 0.011 -2.939 -0.022
S 0.387 2.569 -0.032

### CCO[C@H]1CC[C@H](Oc2cc(CO)cs2)[C@H](C=O)C1, C14H20O4S

Rotational constants (GHz): 0.679, 0.203, 0.183

39
C14H20O4S
C -0.912 -0.277 -3.822
C -0.354 2.419 -1.418
H -2.961 -0.914 -3.850
C -2.212 -0.535 -4.543
H -0.531 -1.203 -3.381
S 2.761 0.736 1.846
C 0.615 0.044 3.087
C -0.797 1.090 0.668
H -2.588 0.384 -4.988
H 2.351 -2.398 4.802
H -0.150 0.097 -4.516
C 0.027 1.150 -2.164
C -0.104 -1.369 0.765
H 1.511 0.463 -0.768
O -1.151 0.694 -2.819
H 0.839 -1.682 5.370
H -1.530 0.860 1.446
C 1.403 -1.959 4.481
H -1.384 -0.475 -0.586
C 1.662 -0.778 3.602
O 0.847 -2.103 0.614
H -0.855 -1.587 1.544
H 0.783 1.384 -2.923
H 0.552 2.869 -1.010
O 0.356 1.699 1.290
C 0.580 0.099 -1.204
H 0.826 -0.824 -1.727
O 0.602 -2.916 3.795
H 0.941 -2.987 2.895
H -2.067 -1.272 -5.331
C -0.436 -0.185 -0.110
C -1.339 2.139 -0.285
C 2.871 -0.496 3.037
C 1.058 0.879 2.104
H -0.416 -0.031 3.398
H -0.791 3.126 -2.123
H -1.545 3.051 0.273
H 3.818 -0.965 3.245
H -2.281 1.775 -0.696

### CCO[C@H]1CC[C@H](Oc2cc(CO)cs2)[C@@H](C=O)C1, C14H20O4S

Rotational constants (GHz): 0.740, 0.168, 0.149

39
C14H20O4S
H -0.036 -1.224 2.585
C -2.480 -0.192 0.520
H -1.449 -1.504 -0.825
H -0.784 2.572 -0.697
C 0.200 0.720 -0.308
C 0.296 -0.395 1.937
O -2.376 0.057 1.915
C 0.004 -0.581 0.465
H 5.272 -1.918 -3.094
H -3.213 1.944 2.071
H -3.090 1.785 -0.120
H -4.354 0.592 2.121
C 4.810 -1.424 -2.235
H -3.460 -0.637 0.309
H -3.965 1.571 4.399
H -2.382 0.785 -1.371
O 0.195 0.446 -1.721
C -0.932 1.700 -0.061
C 3.404 -1.042 -2.577
H 4.822 -2.123 -1.400
H 5.503 0.374 -2.464
C -3.361 0.926 2.443
C 1.301 -0.145 -2.213
C 2.827 -1.266 -3.790
S 1.197 -0.711 -3.844
H -2.241 1.208 4.248
H -1.509 -2.077 0.841
H 0.755 -1.306 0.127
H -0.860 2.027 0.977
H 1.150 1.181 -0.037
C -3.240 0.896 3.948
O 5.587 -0.315 -1.802
C -2.295 1.067 -0.321
H 3.267 -1.735 -4.654
H 2.812 -0.113 -0.653
H -3.416 -0.109 4.324
O 0.896 0.548 2.395
C 2.523 -0.388 -1.655
C -1.378 -1.192 0.217

### CCO[C@H]1CC[C@@H](Oc2cc(CO)cs2)[C@H](C=O)C1, C14H20O4S

Rotational constants (GHz): 0.596, 0.153, 0.137

39
C14H20O4S
H 4.658 -1.782 3.222
H 4.712 -2.484 1.599
H -4.322 3.236 -0.513
H -1.162 -2.094 1.610
C 4.179 -1.789 2.244
H 4.255 -0.792 1.814
H 0.216 -0.910 -3.314
H -4.050 5.336 -2.023
C 0.819 -2.656 1.036
H -1.835 5.640 -0.332
H -0.106 3.332 -1.571
H -0.488 -3.358 -0.514
H -0.846 0.369 1.305
O 2.158 -2.185 1.081
O -0.346 0.634 -1.347
C 0.497 -1.580 -1.214
S -2.925 1.239 -0.711
C 0.493 -2.886 -0.429
C -2.256 3.687 -1.091
H -1.727 5.497 -2.081
H 2.642 -3.196 2.807
H -1.489 -0.956 -0.682
O -3.618 5.699 -1.246
C 2.731 -2.193 2.374
C -2.302 5.184 -1.204
C -3.327 2.913 -0.763
C -0.135 -0.339 0.879
C 0.146 -1.798 -2.667
C -1.273 1.590 -1.121
H 0.759 -3.608 1.578
C -0.463 -0.575 -0.584
C -0.160 -1.656 1.647
H 0.860 0.106 0.935
H 2.203 -1.498 3.035
O -0.204 -2.864 -3.117
H 0.065 -1.485 2.699
C -1.066 2.924 -1.296
H 1.215 -3.575 -0.863
H 1.493 -1.127 -1.182